Tautomers (computed, isolated molecules, 298.15 K, from a machine-learned potential, ±0.016 eV):

{"tautomer_a": "O=C1OC(Cl)CC1S", "tautomer_b": "OC1=C(S)CC(Cl)O1", "delta_h_a_to_b_ev": 0.826, "delta_g_a_to_b_ev": 0.830}
{"tautomer_a": "O=C1OC(Cl)CC1S", "tautomer_b": "OC1OC(Cl)CC1=S", "delta_h_a_to_b_ev": 0.965, "delta_g_a_to_b_ev": 0.984}
{"tautomer_a": "O=C1OC(Cl)CC1S", "tautomer_b": "OC1OC(Cl)C=C1S", "delta_h_a_to_b_ev": 0.863, "delta_g_a_to_b_ev": 0.845}
{"tautomer_a": "NNc1ccnnc1", "tautomer_b": "N=NC1=CNNC=C1", "delta_h_a_to_b_ev": 1.194, "delta_g_a_to_b_ev": 1.180}
{"tautomer_a": "NNc1ccnnc1", "tautomer_b": "NN=c1cc[nH]nc1", "delta_h_a_to_b_ev": 0.039, "delta_g_a_to_b_ev": 0.030}
{"tautomer_a": "OCc1ccncc1S", "tautomer_b": "OCC1C=CN=CC1=S", "delta_h_a_to_b_ev": 1.217, "delta_g_a_to_b_ev": 1.212}
{"tautomer_a": "C=C(C)CC(=N)CN", "tautomer_b": "C=C(C)CC(N)=CN", "delta_h_a_to_b_ev": 0.023, "delta_g_a_to_b_ev": 0.022}
{"tautomer_a": "C=C(C)CC(=N)CN", "tautomer_b": "C=C(C)CC(N)C=N", "delta_h_a_to_b_ev": 0.138, "delta_g_a_to_b_ev": 0.148}
{"tautomer_a": "C=C(C)CC(=N)CN", "tautomer_b": "C=C(C)C=C(N)CN", "delta_h_a_to_b_ev": -0.036, "delta_g_a_to_b_ev": -0.009}
{"tautomer_a": "NC(=O)CC(=O)NCF", "tautomer_b": "N=C(O)CC(O)=NCF", "delta_h_a_to_b_ev": 1.150, "delta_g_a_to_b_ev": 1.173}
{"tautomer_a": "NC(=O)CC(=O)NCF", "tautomer_b": "N=C(O)CC(=O)NCF", "delta_h_a_to_b_ev": 0.558, "delta_g_a_to_b_ev": 0.592}
{"tautomer_a": "NC(=O)CC(=O)NCF", "tautomer_b": "NC(O)=CC(=O)NCF", "delta_h_a_to_b_ev": 0.310, "delta_g_a_to_b_ev": 0.355}
{"tautomer_a": "NC(=O)CC(=O)NCF", "tautomer_b": "N=C(O)C=C(O)NCF", "delta_h_a_to_b_ev": 1.142, "delta_g_a_to_b_ev": 1.185}
{"tautomer_a": "CC(C)(S)CC(N)=O", "tautomer_b": "CC(C)(S)C=C(N)O", "delta_h_a_to_b_ev": 0.918, "delta_g_a_to_b_ev": 0.926}
{"tautomer_a": "CC(C)(S)CC(N)=O", "tautomer_b": "CC(C)(S)CC(=N)O", "delta_h_a_to_b_ev": 0.546, "delta_g_a_to_b_ev": 0.549}
{"tautomer_a": "COC(=O)CS(C)(=O)=O", "tautomer_b": "COC(O)=CS(C)(=O)=O", "delta_h_a_to_b_ev": 0.660, "delta_g_a_to_b_ev": 0.685}